## Computed conformers (gas phase, atoms numbered as in the SMILES, hydrogens last, ±0.1 kcal/mol)

### OCc1ccc(Br)o1

{"conformer": "1", "shape": "H9-O1-C2-C3 -59°; O1-C2-C3-C4 -112°", "delta_e_kcal_per_mol": 0.00}
{"conformer": "2", "shape": "H9-O1-C2-C3 -179°; O1-C2-C3-C4 1°", "delta_e_kcal_per_mol": 1.56}

13
OCc1ccc(Br)o1 conformer 1, 0.00 kcal/mol
O -1.5520 -2.0661 -0.0144
C -0.4407 -1.5731 0.7173
C 0.0926 -0.2999 0.1750
C 1.2410 0.0623 -0.4455
C 1.1335 1.4624 -0.7354
C -0.0822 1.8291 -0.2677
Br -0.9612 3.4582 -0.2656
O -0.7380 0.7873 0.2943
H -2.2417 -1.3994 0.0157
H -0.7013 -1.4444 1.7712
H 0.3362 -2.3300 0.6491
H 2.0660 -0.5888 -0.6743
H 1.8479 2.1022 -1.2196

13
OCc1ccc(Br)o1 conformer 2, 1.56 kcal/mol
O 1.6919 0.0558 -1.7780
C 1.3385 0.8157 -0.6385
C 0.1595 0.1511 -0.0268
C -0.5510 -0.9552 -0.3422
C -1.5817 -1.0692 0.6517
C -1.3988 -0.0165 1.4805
Br -2.3042 0.5406 2.9966
O -0.3459 0.7470 1.0948
H 2.4613 0.4600 -2.1801
H 1.0807 1.8443 -0.9071
H 2.1558 0.8516 0.0879
H -0.3614 -1.6044 -1.1768
H -2.3447 -1.8207 0.7379

### CC(=O)[C@H](C)CCN(C)C

{"conformer": "1", "shape": "C1-C2-C4-C5 -104°; C2-C4-C6-C7 -75°; C4-C6-C7-N8 57°; C6-C7-N8-C9 75°", "delta_e_kcal_per_mol": 0.00}
{"conformer": "2", "shape": "C1-C2-C4-C5 -6°; C2-C4-C6-C7 77°; C4-C6-C7-N8 -54°; C6-C7-N8-C9 161°", "delta_e_kcal_per_mol": 1.56}
{"conformer": "3", "shape": "C1-C2-C4-C5 -82°; C2-C4-C6-C7 180°; C4-C6-C7-N8 51°; C6-C7-N8-C9 -173°", "delta_e_kcal_per_mol": 2.30}
{"conformer": "4", "shape": "C1-C2-C4-C5 -93°; C2-C4-C6-C7 -68°; C4-C6-C7-N8 -176°; C6-C7-N8-C9 169°", "delta_e_kcal_per_mol": 2.68}
{"conformer": "5", "shape": "C1-C2-C4-C5 -89°; C2-C4-C6-C7 -66°; C4-C6-C7-N8 177°; C6-C7-N8-C9 -167°", "delta_e_kcal_per_mol": 3.08}

### CC#C[C@@H]1CC[C@H](CCl)CC1

{"conformer": "1", "shape": "C6-C7-C8-Cl9 173°; C3 on C4 equatorial; C8 on C7 axial", "delta_e_kcal_per_mol": 0.00}
{"conformer": "2", "shape": "C6-C7-C8-Cl9 -66°; C3 on C4 equatorial; C8 on C7 axial", "delta_e_kcal_per_mol": 3.21}
{"conformer": "3", "shape": "C6-C7-C8-Cl9 67°", "delta_e_kcal_per_mol": 4.49}
{"conformer": "4", "shape": "C6-C7-C8-Cl9 67°", "delta_e_kcal_per_mol": 4.54}
{"conformer": "5", "shape": "C6-C7-C8-Cl9 -59°", "delta_e_kcal_per_mol": 4.86}

### CC#C[C@@H]1CC[C@@H](CCl)CC1

{"conformer": "1", "shape": "C6-C7-C8-Cl9 -65°; C3 on C4 equatorial; C8 on C7 equatorial", "delta_e_kcal_per_mol": 0.00}
{"conformer": "2", "shape": "C6-C7-C8-Cl9 63°; C3 on C4 equatorial; C8 on C7 equatorial", "delta_e_kcal_per_mol": 0.26}
{"conformer": "3", "shape": "C6-C7-C8-Cl9 -62°; C3 on C4 axial; C8 on C7 axial", "delta_e_kcal_per_mol": 1.56}
{"conformer": "4", "shape": "C6-C7-C8-Cl9 66°; C3 on C4 axial; C8 on C7 axial", "delta_e_kcal_per_mol": 4.36}
{"conformer": "5", "shape": "C6-C7-C8-Cl9 -170°", "delta_e_kcal_per_mol": 6.11}

### CCc1cc(C(C)C)c2cnccc2c1

{"conformer": "1", "shape": "C1-C2-C3-C4 -73°; C4-C5-C6-C7 -102°", "delta_e_kcal_per_mol": 0.00}
{"conformer": "2", "shape": "C1-C2-C3-C4 -180°; C4-C5-C6-C7 -101°", "delta_e_kcal_per_mol": 0.42}
{"conformer": "3", "shape": "C1-C2-C3-C4 74°; C4-C5-C6-C7 116°", "delta_e_kcal_per_mol": 1.76}
{"conformer": "4", "shape": "C1-C2-C3-C4 180°; C4-C5-C6-C7 -116°", "delta_e_kcal_per_mol": 2.14}

### COC[C@](O)(CC(=O)O)OC

{"conformer": "1", "shape": "C1-O2-C3-C4 -180°; O2-C3-C4-O5 -176°; C3-C4-O5-H17 -167°; C3-C4-C6-C7 177°; C4-C6-C7-O8 -41°; hydrogen bond O5-H···O8 1.95 Å", "delta_e_kcal_per_mol": 0.00}
{"conformer": "2", "shape": "C1-O2-C3-C4 -179°; O2-C3-C4-O5 -44°; C3-C4-O5-H17 38°; C3-C4-C6-C7 -64°; C4-C6-C7-O8 71°; hydrogen bond O5-H···O2 2.03 Å", "delta_e_kcal_per_mol": 2.03}
{"conformer": "3", "shape": "C1-O2-C3-C4 179°; O2-C3-C4-O5 51°; C3-C4-O5-H17 -32°; C3-C4-C6-C7 -68°; C4-C6-C7-O8 73°; hydrogen bond O5-H···O2 2.09 Å", "delta_e_kcal_per_mol": 2.65}
{"conformer": "4", "shape": "C1-O2-C3-C4 172°; O2-C3-C4-O5 -38°; C3-C4-O5-H17 26°; C3-C4-C6-C7 -55°; C4-C6-C7-O8 132°; hydrogen bond O5-H···O2 1.99 Å; hydrogen bond O9-H···O10 1.81 Å", "delta_e_kcal_per_mol": 2.91}
{"conformer": "5", "shape": "C1-O2-C3-C4 -170°; O2-C3-C4-O5 -172°; C3-C4-O5-H17 -173°; C3-C4-C6-C7 -62°; C4-C6-C7-O8 133°; hydrogen bond O9-H···O10 1.85 Å", "delta_e_kcal_per_mol": 3.54}